**Bond dissociation enthalpies (computed, gas phase, 298.15 K, ±0.4 kcal/mol)**

NNc1ccn[nH]1

bond: radicals formed, bond dissociation enthalpy (kcal/mol)
- N-N: [NH2] + [NH]c1ccn[nH]1, 47.8
- N-H: N[N]c1ccn[nH]1 + [H], 73.0
- N-H: [NH]Nc1ccn[nH]1 + [H], 79.9
- C-N: [NH]N + [c]1ccn[nH]1, 89.2
- N-H: NNC1=CC=N[N]1 + [H], 91.1
- C-H: NNc1c[c]n[nH]1 + [H], 116.6
- C-H: NNc1[c]cn[nH]1 + [H], 120.8

NNc1ccncn1

- N-N: [NH2] + [NH]c1ccncn1, 63.7
- N-H: N[N]c1ccncn1 + [H], 75.9
- N-H: [NH]Nc1ccncn1 + [H], 81.6
- C-N: [NH]N + [c]1ccncn1, 87.5
- C-H: NNc1c[c]ncn1 + [H], 107.6
- C-H: NNc1ccn[c]n1 + [H], 108.2
- C-H: NNc1[c]cncn1 + [H], 114.1